Computed conformers (isolated molecules, atoms numbered as in the SMILES, hydrogens last, ±0.4 kJ/mol)

C[S@](=O)CC(=O)OCc1ccc(N)cc1

| conformer | shape | relative energy (kJ/mol) |
| --- | --- | --- |
| 1 | C1-S2-C4-C5 -59°; S2-C4-C5-O6 -67°; C4-C5-O7-C8 -170°; C5-O7-C8-C9 82°; O7-C8-C9-C10 -96° | 0.0 |
| 2 | C1-S2-C4-C5 48°; S2-C4-C5-O6 -96°; C4-C5-O7-C8 -169°; C5-O7-C8-C9 73°; O7-C8-C9-C10 -128° | 1.3 |
| 3 | C1-S2-C4-C5 71°; S2-C4-C5-O6 -83°; C4-C5-O7-C8 -167°; C5-O7-C8-C9 153°; O7-C8-C9-C10 -58° | 3.4 |
| 4 | C1-S2-C4-C5 -75°; S2-C4-C5-O6 22°; C4-C5-O7-C8 -175°; C5-O7-C8-C9 82°; O7-C8-C9-C10 79° | 5.5 |
| 5 | C1-S2-C4-C5 -67°; S2-C4-C5-O6 -4°; C4-C5-O7-C8 -176°; C5-O7-C8-C9 81°; O7-C8-C9-C10 -101° | 6.0 |

C[S@](=O)CC(=O)OCc1cccs1

| conformer | shape | relative energy (kJ/mol) |
| --- | --- | --- |
| 1 | C1-S2-C4-C5 -53°; S2-C4-C5-O6 117°; C4-C5-O7-C8 170°; C5-O7-C8-C9 -78°; O7-C8-C9-C10 97° | 0.0 |
| 2 | C1-S2-C4-C5 -59°; S2-C4-C5-O6 -65°; C4-C5-O7-C8 -171°; C5-O7-C8-C9 81°; O7-C8-C9-C10 -95° | 0.4 |
| 3 | C1-S2-C4-C5 50°; S2-C4-C5-O6 -92°; C4-C5-O7-C8 -171°; C5-O7-C8-C9 76°; O7-C8-C9-C10 35° | 3.5 |
| 4 | C1-S2-C4-C5 69°; S2-C4-C5-O6 -80°; C4-C5-O7-C8 -176°; C5-O7-C8-C9 -85°; O7-C8-C9-C10 91° | 3.9 |
| 5 | C1-S2-C4-C5 -73°; S2-C4-C5-O6 85°; C4-C5-O7-C8 179°; C5-O7-C8-C9 83°; O7-C8-C9-C10 -94° | 4.8 |

C[S@](=O)COC(=O)CB(O)O

| conformer | shape | relative energy (kJ/mol) |
| --- | --- | --- |
| 1 | C1-S2-C4-O5 164°; S2-C4-O5-C6 -100°; C4-O5-C6-O7 -12°; O5-C6-C8-B9 -85°; C6-C8-B9-O10 -171°; hydrogen bond O11-H···O3 1.78 Å | 0.0 |
| 2 | C1-S2-C4-O5 81°; S2-C4-O5-C6 -96°; C4-O5-C6-O7 -8°; O5-C6-C8-B9 -79°; C6-C8-B9-O10 33°; hydrogen bond O10-H···O3 1.85 Å | 13.7 |
| 3 | C1-S2-C4-O5 140°; S2-C4-O5-C6 65°; C4-O5-C6-O7 4°; O5-C6-C8-B9 82°; C6-C8-B9-O10 -11°; hydrogen bond O10-H···O3 1.80 Å | 17.4 |
| 4 | C1-S2-C4-O5 -65°; S2-C4-O5-C6 -89°; C4-O5-C6-O7 3°; O5-C6-C8-B9 85°; C6-C8-B9-O10 -1° | 37.3 |

C[S@](=O)COC(=O)CBr

| conformer | shape | relative energy (kJ/mol) |
| --- | --- | --- |
| 1 | C1-S2-C4-O5 -61°; S2-C4-O5-C6 -85°; C4-O5-C6-O7 -5°; O5-C6-C8-Br9 -73° | 0.0 |
| 2 | C1-S2-C4-O5 -170°; S2-C4-O5-C6 83°; C4-O5-C6-O7 -2°; O5-C6-C8-Br9 -82° | 2.5 |
| 3 | C1-S2-C4-O5 -65°; S2-C4-O5-C6 -93°; C4-O5-C6-O7 3°; O5-C6-C8-Br9 74° | 3.6 |
| 4 | C1-S2-C4-O5 54°; S2-C4-O5-C6 175°; C4-O5-C6-O7 -1°; O5-C6-C8-Br9 -75° | 5.0 |
| 5 | C1-S2-C4-O5 -65°; S2-C4-O5-C6 -89°; C4-O5-C6-O7 1°; O5-C6-C8-Br9 -175° | 6.6 |

C[S@](=O)COC(=O)CCC#N

| conformer | shape | relative energy (kJ/mol) |
| --- | --- | --- |
| 1 | C1-S2-C4-O5 69°; S2-C4-O5-C6 89°; C4-O5-C6-O7 19°; O5-C6-C8-C9 179°; C6-C8-C9-C10 179° | 0.0 |
| 2 | C1-S2-C4-O5 68°; S2-C4-O5-C6 91°; C4-O5-C6-O7 18°; O5-C6-C8-C9 109°; C6-C8-C9-C10 -178° | 0.1 |
| 3 | C1-S2-C4-O5 -72°; S2-C4-O5-C6 106°; C4-O5-C6-O7 0°; O5-C6-C8-C9 146°; C6-C8-C9-C10 -63° | 3.0 |
| 4 | C1-S2-C4-O5 -63°; S2-C4-O5-C6 -83°; C4-O5-C6-O7 -2°; O5-C6-C8-C9 -114°; C6-C8-C9-C10 64° | 3.4 |

C[S@](=O)COC(=O)C[S@](C)=O

| conformer | shape | relative energy (kJ/mol) |
| --- | --- | --- |
| 1 | C1-S2-C4-O5 -71°; S2-C4-O5-C6 112°; C4-O5-C6-O7 1°; O5-C6-C8-S9 103°; C6-C8-S9-C10 72° | 0.0 |
| 2 | C1-S2-C4-O5 -72°; S2-C4-O5-C6 152°; C4-O5-C6-O7 6°; O5-C6-C8-S9 96°; C6-C8-S9-C10 70° | 1.7 |
| 3 | C1-S2-C4-O5 169°; S2-C4-O5-C6 -99°; C4-O5-C6-O7 -12°; O5-C6-C8-S9 -73°; C6-C8-S9-C10 -63° | 3.5 |
| 4 | C1-S2-C4-O5 -61°; S2-C4-O5-C6 -83°; C4-O5-C6-O7 -6°; O5-C6-C8-S9 -93°; C6-C8-S9-C10 176° | 5.7 |
| 5 | C1-S2-C4-O5 -65°; S2-C4-O5-C6 -85°; C4-O5-C6-O7 -4°; O5-C6-C8-S9 -86°; C6-C8-S9-C10 -74° | 8.5 |